Calculated geometry and vibrations (isolated molecules, Å, at the energy minimum)

CNC(=O)[C@@H](CNC(C)=O)C(C)=O, C8H14N2O3:

27
CNC(=O)[C@@H](CNC(C)=O)C(C)=O C8H14N2O3
C -0.476 -1.722 -1.434
O -2.356 -0.785 0.490
C -1.817 1.323 2.116
N 1.611 0.227 -0.396
H 2.834 0.670 2.473
H -1.419 0.108 -1.944
H -1.691 0.486 2.802
H 0.965 0.358 -2.358
C 2.025 1.083 0.560
C 0.581 0.558 -1.358
C -1.465 -0.019 0.146
H 1.985 -0.704 -0.446
O 1.512 2.189 0.721
H -1.394 2.221 2.555
O 0.651 -2.175 -1.381
C 3.151 0.603 1.435
H -2.883 1.464 1.952
C -0.714 -0.231 -1.179
C -1.656 -2.567 -1.802
H 0.397 1.628 -1.284
H -1.342 -3.598 -1.927
H -0.315 1.619 0.650
H -2.084 -2.193 -2.734
N -1.139 1.070 0.860
H -2.417 -2.469 -1.031
H 3.999 1.270 1.302
H 3.456 -0.416 1.210

Frequencies (harmonic, cm-1): 37, 53, 59, 81, 96, 107, 132, 133, 164, 175, 218, 248, 287, 309, 349, 373, 452, 482, 553, 570, 587, 625, 668, 681, 726, 758, 841, 868, 918, 976, 990, 1027, 1052, 1066, 1079, 1120, 1156, 1161, 1194, 1204, 1242, 1280, 1316, 1333, 1347, 1394, 1404, 1415, 1459, 1473, 1481, 1484, 1491, 1493, 1503, 1518, 1564, 1606, 1709, 1717, 1757, 3032, 3045, 3051, 3061, 3066, 3118, 3125, 3129, 3146, 3152, 3157, 3170, 3487, 3640
Zero-point energy: 591.8 kJ/mol
Entropy at 298.15 K (vibrations below 60 cm^-1 counted as 60): 513.5 J/(mol K)
Rotational constants (GHz): 0.997, 0.648, 0.452

CNC(=O)[C@@H](COC(C)=O)C(=O)O, C7H11NO5:

24
CNC(=O)[C@@H](COC(C)=O)C(=O)O C7H11NO5
O -0.434 0.406 -1.731
H -1.322 1.494 2.804
H 2.427 -1.910 1.423
C 1.215 0.039 -3.351
O -2.283 1.403 2.607
H 2.642 -0.252 2.027
H -2.346 0.251 -1.068
O -3.468 0.557 0.933
H 0.565 -0.034 -4.221
C 0.476 -0.478 -2.158
C -1.104 0.792 0.573
O 0.284 1.010 2.497
H 2.104 -0.559 -3.514
C -2.407 0.887 1.393
N 0.809 -0.667 1.097
H 1.604 -1.375 2.903
H 0.639 -1.148 0.225
C 1.938 -1.074 1.913
C 0.062 0.374 1.461
H -0.879 1.825 0.288
H -1.299 -1.071 -0.547
H 1.471 1.086 -3.212
C -1.357 0.003 -0.699
O 0.662 -1.557 -1.642

Frequencies (harmonic, cm-1): 38, 55, 59, 76, 82, 98, 138, 162, 175, 216, 262, 292, 341, 357, 422, 470, 506, 582, 609, 630, 658, 676, 719, 801, 863, 881, 889, 956, 996, 1026, 1072, 1075, 1134, 1152, 1161, 1198, 1224, 1258, 1282, 1299, 1337, 1372, 1403, 1426, 1461, 1480, 1487, 1488, 1493, 1518, 1523, 1621, 1690, 1774, 1829, 3045, 3060, 3068, 3107, 3131, 3146, 3166, 3173, 3186, 3352, 3526
Zero-point energy: 500.9 kJ/mol
Entropy at 298.15 K (vibrations below 60 cm^-1 counted as 60): 498.8 J/(mol K)
Rotational constants (GHz): 1.079, 0.566, 0.414

CNC(=O)[C@@H](Cl)CN(C)C, C6H13ClN2O:

23
CNC(=O)[C@@H](Cl)CN(C)C C6H13ClN2O
C -1.259 0.112 1.365
C -0.033 -1.830 2.033
H 0.232 -1.320 2.958
H 0.308 3.175 -0.247
Cl 2.087 -1.354 -1.092
C 0.162 0.605 -1.541
O -0.901 0.982 -2.013
C 0.384 -0.895 -1.407
H -1.546 -1.296 -0.616
C -0.508 -1.460 -0.305
C 0.919 2.862 -1.094
H -0.341 -2.535 -0.257
N 1.121 1.430 -1.101
H -2.226 -0.373 1.565
H -0.946 0.636 2.267
H 1.916 1.024 -0.642
H -1.403 0.842 0.572
H 1.884 3.357 -1.043
N -0.233 -0.846 0.985
H -0.932 -2.436 2.222
H 0.786 -2.494 1.762
H 0.410 3.153 -2.008
H 0.121 -1.340 -2.363

Frequencies (harmonic, cm-1): 9, 43, 45, 75, 115, 166, 192, 237, 246, 251, 296, 338, 404, 422, 446, 480, 541, 633, 728, 783, 871, 892, 989, 1012, 1075, 1089, 1123, 1125, 1158, 1185, 1189, 1207, 1251, 1296, 1306, 1318, 1353, 1398, 1447, 1454, 1468, 1493, 1496, 1498, 1506, 1511, 1519, 1521, 1589, 1733, 2946, 2949, 3014, 3045, 3078, 3079, 3090, 3121, 3123, 3126, 3132, 3160, 3645
Zero-point energy: 514.6 kJ/mol
Entropy at 298.15 K (vibrations below 60 cm^-1 counted as 60): 463.6 J/(mol K)
Rotational constants (GHz): 1.282, 0.919, 0.695

CNC(=O)[C@@H](F)CC(C)=O, C6H10FNO2:

20
CNC(=O)[C@@H](F)CC(C)=O C6H10FNO2
C -1.456 -0.165 0.823
H -1.486 -2.157 0.039
H 2.636 1.959 -1.533
H -3.454 0.320 0.269
H 3.700 1.748 -0.131
C 0.398 -1.286 -0.489
O -0.619 0.523 1.362
H -3.064 0.635 1.976
H -1.575 -0.889 -1.174
C 2.668 1.744 -0.470
H 2.287 -0.042 0.623
C -2.921 -0.050 1.146
F 1.028 -1.798 0.640
C -1.089 -1.180 -0.241
O 0.492 0.651 -1.839
H 2.110 2.518 0.057
H -3.337 -1.028 1.389
C 0.996 0.049 -0.904
N 2.099 0.433 -0.242
H 0.586 -1.987 -1.303

Frequencies (harmonic, cm-1): 26, 58, 75, 77, 105, 146, 178, 202, 276, 322, 327, 452, 466, 508, 539, 614, 646, 764, 817, 844, 916, 976, 993, 1053, 1114, 1131, 1154, 1191, 1201, 1245, 1299, 1348, 1373, 1391, 1414, 1436, 1454, 1474, 1487, 1497, 1518, 1591, 1751, 1781, 3045, 3047, 3057, 3081, 3104, 3117, 3126, 3163, 3166, 3649
Zero-point energy: 423.4 kJ/mol
Entropy at 298.15 K (vibrations below 60 cm^-1 counted as 60): 448.9 J/(mol K)
Rotational constants (GHz): 2.037, 0.900, 0.826